## Bonds broken and formed (computed, isolated molecules, 298.15 K, bond dissociation enthalpies in kJ/mol, machine-learned potential, ±2 kJ/mol)

CS(=O)(=O)CCCC(F)(F)F + C -> CCCCS(C)(=O)=O + FC(F)F; broken C-C in CS(=O)(=O)CCCC(F)(F)F 422, C-H in C 438; formed C-C in CCCCS(C)(=O)=O 376, C-H in FC(F)F 446; ΔH 860 - 822 = 38 kJ/mol